# Calculated bond strengths of CC(Cl)c1ccc(F)cc1 (isolated molecules, 298.15 K, machine-learned potential, ±0.02 eV)

| bond | radicals formed | bond dissociation enthalpy (eV) |
| --- | --- | --- |
| C-C | [CH3] + Fc1ccc([CH]Cl)cc1 | 3.356 |
| C-Cl | C[CH]c1ccc(F)cc1 + [Cl] | 3.137 |
| C-C | C[CH]Cl + Fc1cc[c]cc1 | 4.353 |
| C-F | CC(Cl)c1cc[c]cc1 + [F] | 5.489 |
| C-H | [CH2]C(Cl)c1ccc(F)cc1 + [H] | 4.410 |
| C-H | C[C](Cl)c1ccc(F)cc1 + [H] | 3.745 |
| C-H | CC(Cl)c1[c]cc(F)cc1 + [H] | 4.905 |
| C-H | CC(Cl)c1c[c]c(F)cc1 + [H] | 4.995 |